Vibrations of CC(=O)N[C@@H]1C[C@H](O)C[C@@H]([C@H](O)c2ccccc2S(N)(=O)=O)S1, C14H20N2O5S2 (computed, gas phase, harmonic):

Vibrational wavenumbers, cm⁻¹: 32, 45, 59, 67, 76, 80, 94, 116, 121, 132, 147, 182, 203, 213, 227, 237, 270, 278, 305, 308, 325, 335, 358, 368, 381, 407, 432, 441, 451, 463, 479, 514, 546, 550, 565, 572, 601, 615, 627, 640, 675, 680, 699, 743, 755, 774, 780, 796, 842, 850, 897, 905, 911, 955, 967, 982, 996, 1011, 1012, 1046, 1054, 1064, 1074, 1084, 1097, 1103, 1118, 1120, 1148, 1154, 1184, 1200, 1208, 1212, 1221, 1228, 1266, 1275, 1277, 1295, 1313, 1332, 1345, 1359, 1376, 1394, 1395, 1404, 1406, 1410, 1440, 1467, 1469, 1477, 1480, 1485, 1495, 1513, 1549, 1599, 1616, 1640, 1739, 3015, 3027, 3053, 3053, 3054, 3068, 3092, 3097, 3108, 3131, 3166, 3181, 3196, 3207, 3217, 3368, 3584, 3595, 3717, 3831
Zero-point energy: 217.3 kcal/mol
Entropy at 298.15 K (vibrations below 60 cm^-1 counted as 60): 649.3 J/(mol K)
Rotational constants (GHz): 0.330, 0.196, 0.165